# Effects of one substituent (calculated, gas phase, 298.15 K, from a machine-learned potential, ±3 kJ/mol)

## Bond dissociation enthalpy

substituent: molecule, product, bond dissociation enthalpy (kJ/mol)
methoxy: COCCOCOCOC, [CH2]OCCOC + COC[O], 365.7
chloro: COCCOCOCCl, [CH2]OCCOC + [O]CCl, 370.5
4-fluorophenyl: COCCOCOCc1ccc(F)cc1, [CH2]OCCOC + [O]Cc1ccc(F)cc1, 373.6
difluoromethyl: COCCOCOCC(F)F, [CH2]OCCOC + [O]CC(F)F, 375.3
carboxy: COCCOCOCC(=O)O, [CH2]OCCOC + [O]CC(=O)O, 377.9

## Hydration of the carbonyl group with O

carbamoyl: NC(=O)C(=O)C(=O)Br, NC(=O)C(O)(O)C(=O)Br, -58.1
H: O=CC(=O)Br, O=C(Br)C(O)O, -44.0
cyano: N#CC(=O)C(=O)Br, N#CC(O)(O)C(=O)Br, -43.8
benzyl: O=C(Br)C(=O)Cc1ccccc1, O=C(Br)C(O)(O)Cc1ccccc1, -43.1
2-thienyl: O=C(Br)C(=O)c1cccs1, O=C(Br)C(O)(O)c1cccs1, -16.9

## Imine formation with methylamine with CN

substituent: molecule, product, reaction enthalpy (kJ/mol)
nitro: C=CC(C=O)[N+](=O)[O-], C=CC(C=NC)[N+](=O)[O-] + O, -32.5
cyano: C=CC(C#N)C=O, C=CC(C#N)C=NC + O, -28.5
bromo: C=CC(Br)C=O, C=CC(Br)C=NC + O, -27.3
4-nitrophenyl: C=CC(C=O)c1ccc([N+](=O)[O-])cc1, C=CC(C=NC)c1ccc([N+](=O)[O-])cc1 + O, -23.5
4-pyridyl: C=CC(C=O)c1ccncc1, C=CC(C=NC)c1ccncc1 + O, -22.5